## Computed interaction energies (isolated molecules, molecules kept rigid in the shapes that they have in contact, zero with the same shapes far apart, ±0.1 kcal/mol)

### C=CCN=C=O and ethane, CC, C···C

distance (Å): energy (kcal/mol)
3.05: -1.2
3.25: -2.2
3.45: -2.4
3.65: -2.3
3.85: -2.0
4.15: -1.6
4.45: -1.3
4.95: -0.9
5.45: -0.6
6.45: -0.2
7.45: -0.1
9.45: 0.0

### C=C(C)N(C)C and benzene, c1ccccc1, C···C

3.20: -1.9
3.40: -3.6
3.60: -4.0
3.80: -3.8
4.00: -3.4
4.30: -2.6
4.60: -2.0
5.10: -1.2
5.60: -0.7
6.60: -0.3
7.60: -0.2
9.60: 0.0

### N#CCCF and methanol, CO, C···O

2.54: -3.0
2.74: -5.4
2.94: -5.9
3.14: -5.6
3.34: -5.0
3.64: -4.0
3.94: -3.1
4.44: -2.0
4.94: -1.3
5.94: -0.6
6.94: -0.3
8.94: -0.1

### C/N=C/C#N and ethylene, C=C, C···C

3.14: -1.4
3.34: -2.4
3.54: -2.6
3.74: -2.5
3.94: -2.2
4.24: -1.7
4.54: -1.3
5.04: -0.8
5.54: -0.5
6.54: -0.2
7.54: -0.1
9.54: 0.0